**Isomers of C10H19NS, calculated (isolated molecules, 298.15 K, machine-learned potential, ±0.9 kJ/mol)**

| isomer | relative enthalpy (kJ/mol) |
| --- | --- |
| CN[C@H]1CCC[C@@H]2CCCS[C@@H]21 | 3.0 |
| CN[C@H]1CCC[C@@H]2CCCS[C@H]21 | 0.0 |
| CN[C@H]1CCC[C@H]2CCCS[C@@H]21 | 1.8 |
| CN[C@H]1CCC[C@H]2CCCS[C@H]21 | 4.4 |